## Computed conformers (gas phase, atoms numbered as in the SMILES, hydrogens last, machine-learned potential, ±0.4 kJ/mol)

### O=C(O[C@@H]1CCC[C@H]1/C=N/O)[C@@]12CCO[C@H]1CCOC2

conformer,shape,relative energy (kJ/mol)
1,O1-C2-O3-C4 4°; C2-O3-C4-C5 -153°; C7-C8-C9-N10 -125°; C9-N10-O11-H30 -177°; O1-C2-C12-C13 -94°; C2 on C12 axial; C13 on C12 equatorial; O15 on C16 equatorial,0.0
2,O1-C2-O3-C4 -1°; C2-O3-C4-C5 -172°; C7-C8-C9-N10 1°; C9-N10-O11-H30 180°; O1-C2-C12-C13 -99°; C2 on C12 axial; C13 on C12 equatorial; O15 on C16 equatorial,2.0
3,O1-C2-O3-C4 2°; C2-O3-C4-C5 -174°; C7-C8-C9-N10 1°; C9-N10-O11-H30 179°; O1-C2-C12-C13 68°; C2 on C12 axial; C13 on C12 equatorial; O15 on C16 equatorial,2.0
4,O1-C2-O3-C4 1°; C2-O3-C4-C5 -168°; C7-C8-C9-N10 109°; C9-N10-O11-H30 -178°; O1-C2-C12-C13 69°; C2 on C12 axial; C13 on C12 equatorial; O15 on C16 equatorial,4.5
5,O1-C2-O3-C4 3°; C2-O3-C4-C5 -79°; C7-C8-C9-N10 -126°; C9-N10-O11-H30 -179°; O1-C2-C12-C13 74°; C2 on C12 axial; C13 on C12 equatorial; O15 on C16 equatorial,5.4

### O=C(O[C@@H]1CCC[C@@H]1[N+](=O)[O-])c1nnsn1

conformer,shape,relative energy (kJ/mol)
1,O1-C2-O3-C4 4°; C2-O3-C4-C5 -170°; C7-C8-N9-O10 158°; O1-C2-C12-N13 -2°,0.0
2,O1-C2-O3-C4 1°; C2-O3-C4-C5 -86°; C7-C8-N9-O10 -167°; O1-C2-C12-N13 172°,5.2
3,O1-C2-O3-C4 -1°; C2-O3-C4-C5 -79°; C7-C8-N9-O10 -43°; O1-C2-C12-N13 2°,7.0
4,O1-C2-O3-C4 4°; C2-O3-C4-C5 -158°; C7-C8-N9-O10 142°; O1-C2-C12-N13 6°,7.7
5,O1-C2-O3-C4 -4°; C2-O3-C4-C5 44°; C7-C8-N9-O10 -33°; O1-C2-C12-N13 3°,21.1

### O=C(O[C@@H]1CCC[C@H]1[N+](=O)[O-])c1nnsn1

conformer,shape,relative energy (kJ/mol)
1,O1-C2-O3-C4 -2°; C2-O3-C4-C5 -170°; C7-C8-N9-O10 -100°; O1-C2-C12-N13 1°,0.0
2,O1-C2-O3-C4 -1°; C2-O3-C4-C5 -82°; C7-C8-N9-O10 72°; O1-C2-C12-N13 176°,0.2
3,O1-C2-O3-C4 0°; C2-O3-C4-C5 -79°; C7-C8-N9-O10 61°; O1-C2-C12-N13 176°,1.7
4,O1-C2-O3-C4 0°; C2-O3-C4-C5 58°; C7-C8-N9-O10 64°; O1-C2-C12-N13 2°,6.3

### O=C(O[C@@H]1CCC[C@@H]2[C@@H](OC(F)(F)F)C[C@@]21CCO)N1CCCS1

conformer,shape,relative energy (kJ/mol)
1,O1-C2-O3-C4 7°; C2-O3-C4-C5 -147°; C8-C9-O10-C11 -170°; C9-O10-C11-F12 -176°; C15-C16-C17-C18 -57°,0.0
2,O1-C2-O3-C4 6°; C2-O3-C4-C5 -145°; C8-C9-O10-C11 -170°; C9-O10-C11-F12 -55°; C15-C16-C17-C18 69°,1.6
3,O1-C2-O3-C4 6°; C2-O3-C4-C5 -146°; C8-C9-O10-C11 -119°; C9-O10-C11-F12 57°; C15-C16-C17-C18 169°,8.0
4,O1-C2-O3-C4 4°; C2-O3-C4-C5 -146°; C8-C9-O10-C11 -111°; C9-O10-C11-F12 178°; C15-C16-C17-C18 70°,13.8
5,O1-C2-O3-C4 -1°; C2-O3-C4-C5 -84°; C8-C9-O10-C11 -110°; C9-O10-C11-F12 -63°; C15-C16-C17-C18 171°,18.6

### O=C(O[C@@H]1CCC[C@@H]2[C@@H]3CCS[C@@H]3CN[C@H]21)c1ccccc1

conformer,shape,relative energy (kJ/mol)
1,O1-C2-O3-C4 0°; C2-O3-C4-C5 -83°; O1-C2-C17-C18 -4°; O3 on C4 equatorial; C9 on C8 equatorial; N15 on C16 equatorial; C7 on C8 equatorial; C10 on C9 axial; S12 on C13 equatorial; C4 on C16 equatorial,0.0
2,O1-C2-O3-C4 4°; C2-O3-C4-C5 -143°; O1-C2-C17-C18 -180°; O3 on C4 equatorial; C9 on C8 equatorial; N15 on C16 equatorial; C7 on C8 equatorial; C10 on C9 axial; S12 on C13 equatorial; C4 on C16 equatorial,5.8

### O=C(O[C@@H]1CCC[C@@H]2[C@@H]3CCS[C@H]3CN[C@H]21)c1ccccc1

conformer,shape,relative energy (kJ/mol)
1,O1-C2-O3-C4 1°; C2-O3-C4-C5 -82°; O1-C2-C17-C18 178°,0.0
2,O1-C2-O3-C4 7°; C2-O3-C4-C5 -150°; O1-C2-C17-C18 -179°,2.6
3,O1-C2-O3-C4 9°; C2-O3-C4-C5 -150°; O1-C2-C17-C18 3°,2.6